## Reaction thermochemistry, calculated (gas phase, 298.15 K, from a machine-learned potential, ±0.8 kcal/mol)

reaction: heat of reaction (kcal/mol)
- COc1oc(NC(C)=O)cc1C(=O)O + chlorine (ClCl) → COc1oc(NC(C)=O)c(Cl)c1C(=O)O + hydrogen chloride (Cl): -24.2
- COc1oc(NC(C)=O)cc1C(=O)O + methylamine (CN) → CNC(=O)c1cc(NC(C)=O)oc1OC + water (O): -6.5
- COc1oc(NC(C)=O)cc1C(=O)O + nitric acid (O[N+](=O)[O-]) → COc1oc(NC(C)=O)c([N+](=O)[O-])c1C(=O)O + water (O): -22.4
- COc1oc(NC(C)=O)cc1C(=O)O + methane (C) → ethane (CC) + COc1oc(NC=O)cc1C(=O)O: 9.0
- COc1oc(NC(C)=O)cc1C(=O)O → COc1ccc(NC(C)=O)o1 + carbon dioxide (O=C=O): -4.7
- COc1oc(NC(C)=O)cc1C(=O)O + chlorine (ClCl) → COc1oc(NC(=O)CCl)cc1C(=O)O + hydrogen chloride (Cl): -26.4
- COc1oc(NC(C)=O)cc1C(=O)O + chlorine (ClCl) → CC(=O)Nc1cc(C(=O)O)c(OCCl)o1 + hydrogen chloride (Cl): -28.8
- COc1oc(NC(C)=O)cc1C(=O)O + methanol (CO) → COC(=O)c1cc(NC(C)=O)oc1OC + water (O): -4.9
- COc1oc(NC(C)=O)cc1[N+](=O)[O-] + chlorine (ClCl) → COc1oc(NC(C)=O)c(Cl)c1[N+](=O)[O-] + hydrogen chloride (Cl): -22.9
- COc1oc(NC(C)=O)cc1[N+](=O)[O-] + nitric acid (O[N+](=O)[O-]) → COc1oc(NC(C)=O)c([N+](=O)[O-])c1[N+](=O)[O-] + water (O): -20.4
- COc1oc(NC(C)=O)cc1[N+](=O)[O-] + methane (C) → ethane (CC) + COc1oc(NC=O)cc1[N+](=O)[O-]: 9.3
- COc1oc(NC(C)=O)cc1[N+](=O)[O-] + chlorine (ClCl) → COc1oc(NC(=O)CCl)cc1[N+](=O)[O-] + hydrogen chloride (Cl): -26.1
- COc1oc(NC(C)=O)cc1[N+](=O)[O-] + water (O) → acetic acid (CC(=O)O) + COc1oc(N)cc1[N+](=O)[O-]: 1.0
- COc1oc(NC(C)=O)cc1[N+](=O)[O-] + 3 hydrogen ([H][H]) → COc1oc(NC(C)=O)cc1N + 2 water (O): -109.0
- COc1oc(NC(C)=O)cc1[N+](=O)[O-] + chlorine (ClCl) → CC(=O)Nc1cc([N+](=O)[O-])c(OCCl)o1 + hydrogen chloride (Cl): -30.0
- COc1oc(O)cc1C(N)=O + nitric acid (O[N+](=O)[O-]) → COc1oc(O)c([N+](=O)[O-])c1C(N)=O + water (O): -31.7
- COc1oc(O)cc1C(N)=O + water (O) → COc1oc(O)cc1C(=O)O + ammonia (N): 3.0
- COc1oc(O)cc1C(N)=O + chlorine (ClCl) → NC(=O)c1cc(O)oc1OCCl + hydrogen chloride (Cl): -29.4
- COc1oc(O)cc1C(N)=O + methane (C) → COc1oc(O)cc1C + formamide (NC=O): 10.7
- COc1oc(O)cc1C(N)=O + chlorine (ClCl) → COc1oc(O)c(Cl)c1C(N)=O + hydrogen chloride (Cl): -24.1
- COc1oc(O)cc1[N+](=O)[O-] + 3 hydrogen ([H][H]) → COc1oc(O)cc1N + 2 water (O): -108.7
- COc1oc(O)cc1[N+](=O)[O-] + chlorine (ClCl) → COc1oc(O)c(Cl)c1[N+](=O)[O-] + hydrogen chloride (Cl): -22.7
- COc1oc(O)cc1[N+](=O)[O-] + nitric acid (O[N+](=O)[O-]) → COc1oc(O)c([N+](=O)[O-])c1[N+](=O)[O-] + water (O): -24.9
- COc1oc(O)cc1[N+](=O)[O-] + chlorine (ClCl) → O=[N+]([O-])c1cc(O)oc1OCCl + hydrogen chloride (Cl): -29.9
- CS(=O)(=O)c1cc(C2CC2)c(O)o1 + hydrogen ([H][H]) → CC(C)c1cc(S(C)(=O)=O)oc1O: -36.8
- CS(=O)(=O)c1cc(C2CC2)c(O)o1 + chlorine (ClCl) → CS(=O)(=O)c1oc(O)c(C2CC2)c1Cl + hydrogen chloride (Cl): -24.6
- CS(=O)(=O)c1cc(C2CC2)c(O)o1 + chlorine (ClCl) → CS(=O)(=O)c1cc(C2CC2Cl)c(O)o1 + hydrogen chloride (Cl): -27.5
- CS(=O)(=O)c1cc(C2CC2)c(O)o1 + hydrogen ([H][H]) → CCCc1cc(S(C)(=O)=O)oc1O: -36.3
- CS(=O)(=O)c1cc(C2CC2)c(O)o1 + chlorine (ClCl) → O=S(=O)(CCl)c1cc(C2CC2)c(O)o1 + hydrogen chloride (Cl): -23.2
- CS(=O)(=O)c1cc(C2CC2)c(O)o1 + nitric acid (O[N+](=O)[O-]) → CS(=O)(=O)c1oc(O)c(C2CC2)c1[N+](=O)[O-] + water (O): -21.2
- CS(=O)(=O)c1cc(C2CC2)oc1C#N + hydrogen ([H][H]) → CC(C)c1cc(S(C)(=O)=O)c(C#N)o1: -37.3
- CS(=O)(=O)c1cc(C2CC2)oc1C#N + water (O) → CS(=O)(=O)c1cc(C2CC2)oc1C(N)=O: -24.6
- CS(=O)(=O)c1cc(C2CC2)oc1C#N + chlorine (ClCl) → N#Cc1oc(C2CC2)cc1S(=O)(=O)CCl + hydrogen chloride (Cl): -22.2
- CS(=O)(=O)c1cc(C2CC2)oc1C#N + hydrogen ([H][H]) → CCCc1cc(S(C)(=O)=O)c(C#N)o1: -36.0
- CS(=O)(=O)c1cc(C2CC2)oc1C#N + nitric acid (O[N+](=O)[O-]) → CS(=O)(=O)c1c(C#N)oc(C2CC2)c1[N+](=O)[O-] + water (O): -21.9
- CS(=O)(=O)c1cc(C2CC2)oc1C#N + chlorine (ClCl) → CS(=O)(=O)c1cc(C2CC2Cl)oc1C#N + hydrogen chloride (Cl): -26.7
- CS(=O)(=O)c1cc(C2CC2)oc1C#N + methane (C) → hydrogen cyanide (C#N) + Cc1oc(C2CC2)cc1S(C)(=O)=O: -0.3
- CS(=O)(=O)c1cc(C2CC2)oc1C#N + chlorine (ClCl) → CS(=O)(=O)c1c(C#N)oc(C2CC2)c1Cl + hydrogen chloride (Cl): -22.5
- CS(=O)(=O)c1cc(CN)c(C=O)o1 + chlorine (ClCl) → NCc1cc(S(=O)(=O)CCl)oc1C=O + hydrogen chloride (Cl): -22.5
- CS(=O)(=O)c1cc(CN)c(C=O)o1 + methylamine (CN) → CN=Cc1oc(S(C)(=O)=O)cc1CN + water (O): -7.3
- CS(=O)(=O)c1cc(CN)c(C=O)o1 + methanol (CO) → COC(O)c1oc(S(C)(=O)=O)cc1CN: -12.8
- CS(=O)(=O)c1cc(CN)c(C=O)o1 + hydrogen cyanide (C#N) → CS(=O)(=O)c1cc(CN)c(C(O)C#N)o1: -13.7
- CS(=O)(=O)c1cc(CN)c(C=O)o1 + hydroxylamine (NO) → CS(=O)(=O)c1cc(CN)c(C=NO)o1 + water (O): -13.2
- CS(=O)(=O)c1cc(CN)c(C=O)o1 + chlorine (ClCl) → CS(=O)(=O)c1oc(C=O)c(CN)c1Cl + hydrogen chloride (Cl): -23.7
- CS(=O)(=O)c1cc(CN)c(C=O)o1 + hydrogen peroxide (OO) → CS(=O)(=O)c1cc(CN)c(C(=O)O)o1 + water (O): -87.2
- CS(=O)(=O)c1cc(CN)c(C=O)o1 + nitric acid (O[N+](=O)[O-]) → CS(=O)(=O)c1oc(C=O)c(CN)c1[N+](=O)[O-] + water (O): -19.7
- CS(=O)(=O)c1cc(N)oc1C(=O)O + nitric acid (O[N+](=O)[O-]) → CS(=O)(=O)c1c(C(=O)O)oc(N)c1[N+](=O)[O-] + water (O): -27.3
- CS(=O)(=O)c1cc(N)oc1C(=O)O + methanol (CO) → COC(=O)c1oc(N)cc1S(C)(=O)=O + water (O): -4.6
- CS(=O)(=O)c1cc(N)oc1C(=O)O + methane (C) → Cc1oc(N)cc1S(C)(=O)=O + formic acid (O=CO): 4.3
- CS(=O)(=O)c1cc(N)oc1C(=O)O + chlorine (ClCl) → Nc1cc(S(=O)(=O)CCl)c(C(=O)O)o1 + hydrogen chloride (Cl): -22.8
- CS(=O)(=O)c1cc(N)oc1C(=O)O + chlorine (ClCl) → CS(=O)(=O)c1c(C(=O)O)oc(N)c1Cl + hydrogen chloride (Cl): -24.2
- CS(=O)(=O)c1cc(N)oc1C(=O)O → CS(=O)(=O)c1coc(N)c1 + carbon dioxide (O=C=O): -6.1
- CS(=O)(=O)c1cc(N)oc1C(=O)O + methylamine (CN) → CNC(=O)c1oc(N)cc1S(C)(=O)=O + water (O): -9.9